Enthalpies of isomers of C10H10O3, computed (gas phase, 298.15 K, from a machine-learned potential, ±0.01 eV)

isomer: relative enthalpy (eV)
- COc1ccc(/C=C\C(=O)O)cc1: 0.214
- COc1ccc(/C=C/C(=O)O)cc1: 0.000